Relaxed molecules: calculated positions (Å); atoms in the order of the SMILES, hydrogens last

## C/N=C(\[SiH3])CCCl

atom x y z
C1 -1.314 -1.799 0.937
N2 -1.267 -0.602 0.123
C3 -0.144 -0.183 -0.320
Si4 1.551 -1.009 -0.042
C5 -0.197 1.112 -1.108
C6 -0.170 2.316 -0.187
Cl7 1.337 2.353 0.785
H8 -1.782 -1.550 1.887
H9 -0.340 -2.256 1.138
H10 -1.949 -2.533 0.444
H11 1.926 -1.000 1.383
H12 1.503 -2.410 -0.510
H13 2.552 -0.277 -0.835
H14 -1.139 1.138 -1.657
H15 0.627 1.179 -1.818
H16 -0.994 2.275 0.521
H17 -0.200 3.249 -0.740

N2=C3 Z: C1 and Si4 on the same side

## C#CCNC(N)=O

atom x y z
C1 2.329 0.564 -2.162
C2 1.244 0.306 -1.705
C3 -0.070 0.019 -1.136
N4 0.016 -0.025 0.315
C5 -1.131 -0.336 1.003
N6 -1.037 -0.151 2.369
O7 -2.140 -0.728 0.453
H8 3.281 0.781 -2.575
H9 -0.429 -0.946 -1.486
H10 -0.789 0.767 -1.472
H11 0.652 0.627 0.740
H12 -1.793 -0.587 2.869
H13 -0.133 -0.290 2.786

## C[S@@](=O)[C@H]1CCC=C[C@@H]1C(=O)O

atom x y z
C1 0.210 -2.906 0.469
S2 -0.629 -1.554 1.299
O3 0.225 -1.159 2.469
C4 -0.419 -0.262 0.002
C5 -1.736 0.501 -0.107
C6 -1.685 1.499 -1.254
C7 -0.408 2.283 -1.238
C8 0.660 1.926 -0.525
C9 0.731 0.696 0.340
C10 2.095 0.026 0.162
O11 2.761 0.165 -0.829
O12 2.504 -0.741 1.177
H13 0.214 -3.739 1.168
H14 1.228 -2.624 0.208
H15 -0.369 -3.167 -0.416
H16 -0.209 -0.781 -0.936
H17 -1.910 1.028 0.836
H18 -2.562 -0.198 -0.243
H19 -2.539 2.176 -1.193
H20 -1.780 0.977 -2.211
H21 -0.357 3.175 -1.847
H22 1.559 2.525 -0.562
H23 0.633 0.978 1.394
H24 1.783 -0.826 1.843